## Effects of one substituent, computed (gas phase, 298.15 K, machine-learned potential, ±0.6 kcal/mol)

### Bond dissociation enthalpy

| substituent | molecule | product | bond dissociation enthalpy (kcal/mol) |
| --- | --- | --- | --- |
| amino | Nc1nc2ccc(Cc3ccccc3)cc2[nH]1 | NC1=Nc2ccc(Cc3ccccc3)cc2[N]1 + [H] | 85.8 |
| mercapto | Sc1nc2ccc(Cc3ccccc3)cc2[nH]1 | SC1=Nc2ccc(Cc3ccccc3)cc2[N]1 + [H] | 92.0 |
| methoxy | COc1nc2ccc(Cc3ccccc3)cc2[nH]1 | COC1=Nc2ccc(Cc3ccccc3)cc2[N]1 + [H] | 92.5 |
| chloro | Clc1nc2ccc(Cc3ccccc3)cc2[nH]1 | ClC1=Nc2ccc(Cc3ccccc3)cc2[N]1 + [H] | 95.9 |
| methyl | Cc1nc2ccc(Cc3ccccc3)cc2[nH]1 | CC1=Nc2ccc(Cc3ccccc3)cc2[N]1 + [H] | 97.2 |
| aminomethyl | NCc1nc2ccc(Cc3ccccc3)cc2[nH]1 | NCC1=Nc2ccc(Cc3ccccc3)cc2[N]1 + [H] | 99.2 |
| H | c1ccc(Cc2ccc3nc[nH]c3c2)cc1 | C1=Nc2ccc(Cc3ccccc3)cc2[N]1 + [H] | 99.8 |
| formyl | O=Cc1nc2ccc(Cc3ccccc3)cc2[nH]1 | O=CC1=Nc2ccc(Cc3ccccc3)cc2[N]1 + [H] | 103.6 |

| substituent | molecule | product | bond dissociation enthalpy (kcal/mol) |
| --- | --- | --- | --- |
| bromo | COCCCBr | COC[CH]CBr + [H] | 97.5 |
| dimethoxyphosphoryl | COCCCP(=O)(OC)OC | COC[CH]CP(=O)(OC)OC + [H] | 98.7 |
| carbamoyl | COCCCC(N)=O | COC[CH]CC(N)=O + [H] | 99.1 |
| allyl | C=CCCCCOC | C=CCC[CH]COC + [H] | 100.1 |
| benzyl | COCCCCc1ccccc1 | COC[CH]CCc1ccccc1 + [H] | 100.1 |
| nitro | COCCC[N+](=O)[O-] | COC[CH]C[N+](=O)[O-] + [H] | 100.4 |
| methoxycarbonyl | COCCCC(=O)OC | COC[CH]CC(=O)OC + [H] | 100.8 |
| nitrosooxy | COCCCON=O | COC[CH]CON=O + [H] | 101.3 |

### Deprotonation enthalpy

| substituent | molecule | product | deprotonation enthalpy (kcal/mol) |
| --- | --- | --- | --- |
| nitro | CC(C)c1cccc(NC[N+](=O)[O-])c1 | CC(C)c1cccc(N[CH-][N+](=O)[O-])c1 | 348.6 |
| formyl | CC(C)c1cccc(NCC=O)c1 | CC(C)c1cccc(N[CH-]C=O)c1 | 352.0 |
| acetyl | CC(=O)CNc1cccc(C(C)C)c1 | CC(=O)[CH-]Nc1cccc(C(C)C)c1 | 354.6 |
| carboxy | CC(C)c1cccc(NCC(=O)O)c1 | CC(C)c1cccc(N[CH-]C(=O)O)c1 | 358.7 |
| methylsulfonyl | CC(C)c1cccc(NCS(C)(=O)=O)c1 | CC(C)c1cccc(N[CH-]S(C)(=O)=O)c1 | 360.1 |
| methoxycarbonyl | COC(=O)CNc1cccc(C(C)C)c1 | COC(=O)[CH-]Nc1cccc(C(C)C)c1 | 361.8 |
| cyano | CC(C)c1cccc(NCC#N)c1 | CC(C)c1cccc(N[CH-]C#N)c1 | 362.5 |
| carbamoyl | CC(C)c1cccc(NCC(N)=O)c1 | CC(C)c1cccc(N[CH-]C(N)=O)c1 | 367.0 |